# Computed effects of one substituent (isolated molecules, 298.15 K, from a machine-learned potential, ±0.6 kcal/mol)

## Bond dissociation enthalpy

substituent: molecule, product, bond dissociation enthalpy (kcal/mol)
acetyl: C=CCCC(C=C)C(C)=O, [CH]=CC(CCC=C)C(C)=O + [H], 110.8
phenyl: C=CCCC(C=C)c1ccccc1, [CH]=CC(CCC=C)c1ccccc1 + [H], 111.1
methylsulfonyl: C=CCCC(C=C)S(C)(=O)=O, [CH]=CC(CCC=C)S(C)(=O)=O + [H], 111.1
4-fluorophenyl: C=CCCC(C=C)c1ccc(F)cc1, [CH]=CC(CCC=C)c1ccc(F)cc1 + [H], 111.2
silyl: C=CCCC([SiH3])C=C, [CH]=CC([SiH3])CCC=C + [H], 111.4
hydroxy: C=CCCC(O)C=C, [CH]=CC(O)CCC=C + [H], 111.4
chloro: C=CCCC(Cl)C=C, [CH]=CC(Cl)CCC=C + [H], 111.6
bromo: C=CCCC(Br)C=C, [CH]=CC(Br)CCC=C + [H], 112.0

acetyl: CC(=O)CCCCc1ccccc1, CC(=O)CCC[CH]c1ccccc1 + [H], 86.7
acetamido: CC(=O)NCCCCc1ccccc1, CC(=O)NCCC[CH]c1ccccc1 + [H], 87.4
vinyl: C=CCCCCc1ccccc1, C=CCCC[CH]c1ccccc1 + [H], 87.4
methylsulfonyl: CS(=O)(=O)CCCCc1ccccc1, CS(=O)(=O)CCC[CH]c1ccccc1 + [H], 88.2
formyl: O=CCCCCc1ccccc1, O=CCCC[CH]c1ccccc1 + [H], 88.2
acetoxy: CC(=O)OCCCCc1ccccc1, CC(=O)OCCC[CH]c1ccccc1 + [H], 88.3
methylsulfonyloxy: CS(=O)(=O)OCCCCc1ccccc1, CS(=O)(=O)OCCC[CH]c1ccccc1 + [H], 88.3
methylthio: CSCCCCc1ccccc1, CSCCC[CH]c1ccccc1 + [H], 88.9

## Deprotonation enthalpy

substituent: molecule, product, deprotonation enthalpy (kcal/mol)
methylsulfonyl: CS(=O)(=O)C(N)C(=O)OC[N+](=O)[O-], CS(=O)(=O)[C-](N)C(=O)OC[N+](=O)[O-], 335.0
methoxycarbonyl: COC(=O)C(N)C(=O)OC[N+](=O)[O-], COC(=O)[C-](N)C(=O)OC[N+](=O)[O-], 336.7
carbamoyl: NC(=O)C(N)C(=O)OC[N+](=O)[O-], NC(=O)[C-](N)C(=O)OC[N+](=O)[O-], 339.9
phenyl: NC(C(=O)OC[N+](=O)[O-])c1ccccc1, N[C-](C(=O)OC[N+](=O)[O-])c1ccccc1, 342.6
acetamido: CC(=O)NC(N)C(=O)OC[N+](=O)[O-], CC(=O)N[C-](N)C(=O)OC[N+](=O)[O-], 346.1
aminomethyl: NCC(N)C(=O)OC[N+](=O)[O-], NC[C-](N)C(=O)OC[N+](=O)[O-], 352.1
amino: NC(N)C(=O)OC[N+](=O)[O-], N[C-](N)C(=O)OC[N+](=O)[O-], 357.1
fluoro: NC(F)C(=O)OC[N+](=O)[O-], N[C-](F)C(=O)OC[N+](=O)[O-], 358.7